# Tautomers (calculated, isolated molecules, 298.15 K, ±0.018 eV)

| tautomer A | tautomer B | ΔH (A to B) (eV) | ΔG (A to B) (eV) | B at equilibrium (%) |
| --- | --- | --- | --- | --- |
| NNc1nccnc1S | N=NC1NC=CN=C1S | 1.212 | 1.211 | <1 |
| NNc1nccnc1S | N=NC1NC=CNC1=S | 0.910 | 0.924 | <1 |
| NNc1nccnc1S | NNc1ncc[nH]c1=S | -0.150 | -0.159 | >99 |
| NNc1nccnc1S | NN=c1[nH]cc[nH]c1=S | 0.365 | 0.383 | <1 |